Conformers (calculated, gas phase, atoms numbered as in the SMILES, hydrogens last, ±0.1 kcal/mol)

**CS[C@]1(C(N)=O)[C@H](C)[C@@H](C=O)[C@](Br)([N+](=O)[O-])C[C@@]1(Br)OC(F)(F)F**

conformer	shape	relative energy (kcal/mol)
1	C1-S2-C3-C4 -69°; S2-C3-C4-N5 -6°; C3-C4-N5-H28 -8°; C7-C9-C10-O11 -77°; C9-C12-N14-O15 25°	0.00
2	C1-S2-C3-C4 34°; S2-C3-C4-N5 -159°; C3-C4-N5-H28 -170°; C7-C9-C10-O11 7°; C9-C12-N14-O15 -171°; S2 on C3 axial; C4 on C3 equatorial; C8 on C7 equatorial; C10 on C9 equatorial; Br13 on C12 axial; N14 on C12 equatorial; Br19 on C18 equatorial; O20 on C18 axial	1.33
3	C1-S2-C3-C4 -47°; S2-C3-C4-N5 -31°; C3-C4-N5-H28 -6°; C7-C9-C10-O11 -89°; C9-C12-N14-O15 -144°; S2 on C3 axial; C4 on C3 equatorial; C8 on C7 equatorial; C10 on C9 equatorial; Br13 on C12 axial; N14 on C12 equatorial; Br19 on C18 equatorial; O20 on C18 axial	2.17
4	C1-S2-C3-C4 169°; S2-C3-C4-N5 48°; C3-C4-N5-H28 176°; C7-C9-C10-O11 -147°; C9-C12-N14-O15 118°; S2 on C3 axial; C4 on C3 equatorial; C8 on C7 equatorial; C10 on C9 equatorial; Br13 on C12 axial; N14 on C12 equatorial; Br19 on C18 equatorial; O20 on C18 axial	2.66
5	C1-S2-C3-C4 -44°; S2-C3-C4-N5 -60°; C3-C4-N5-H28 22°; C7-C9-C10-O11 -87°; C9-C12-N14-O15 -154°	4.29

**CS[C@]1([C@H](N)C#N)CCC[C@H](C(C)(C)CNO)C[C@@H]1CO**

conformer	shape	relative energy (kcal/mol)
1	C1-S2-C3-C4 62°; S2-C3-C4-N5 43°; C3-C4-N5-H26 -163°; C10-C11-C12-C13 -62°; C11-C12-C15-N16 -44°; hydrogen bond O21-H···N5 1.87 Å	0.00
2	C1-S2-C3-C4 92°; S2-C3-C4-N5 -57°; C3-C4-N5-H26 76°; C10-C11-C12-C13 -69°; C11-C12-C15-N16 49°	0.56
3	C1-S2-C3-C4 89°; S2-C3-C4-N5 -62°; C3-C4-N5-H26 81°; C10-C11-C12-C13 -55°; C11-C12-C15-N16 -52°	1.75
4	C1-S2-C3-C4 180°; S2-C3-C4-N5 -67°; C3-C4-N5-H26 61°; C10-C11-C12-C13 156°; C11-C12-C15-N16 60°	2.09
5	C1-S2-C3-C4 92°; S2-C3-C4-N5 -57°; C3-C4-N5-H26 -60°; C10-C11-C12-C13 159°; C11-C12-C15-N16 66°	2.52

**CS[C@]1([C@H](N)C#N)CCC[C@@H](C(C)(C)CNO)C[C@H]1CO**

conformer	shape	relative energy (kcal/mol)
1	C1-S2-C3-C4 48°; S2-C3-C4-N5 173°; C3-C4-N5-H26 165°; C10-C11-C12-C13 -165°; C11-C12-C15-N16 -169°; hydrogen bond N5-H···O21 2.12 Å	0.00
2	C1-S2-C3-C4 47°; S2-C3-C4-N5 173°; C3-C4-N5-H26 -77°; C10-C11-C12-C13 71°; C11-C12-C15-N16 54°; hydrogen bond N5-H···O21 2.10 Å	0.69
3	C1-S2-C3-C4 160°; S2-C3-C4-N5 175°; C3-C4-N5-H26 166°; C10-C11-C12-C13 81°; C11-C12-C15-N16 -45°; hydrogen bond N5-H···O21 2.21 Å	1.59
4	C1-S2-C3-C4 78°; S2-C3-C4-N5 59°; C3-C4-N5-H26 -61°; C10-C11-C12-C13 55°; C11-C12-C15-N16 -58°	2.63
5	C1-S2-C3-C4 47°; S2-C3-C4-N5 34°; C3-C4-N5-H26 50°; C10-C11-C12-C13 -39°; C11-C12-C15-N16 -61°; hydrogen bond N5-H···O21 2.00 Å	2.92